Calculated deprotonation enthalpies (gas phase, 298.15 K, ±0.5 kcal/mol)

C=CCCC(C#N)C=C:

| ion formed | atom | deprotonation enthalpy (kcal/mol) |
| --- | --- | --- |
| C=CCC[C-](C#N)C=C | C | 353.0 |

C=CCCC(C=C)C(=O)O:

| ion formed | atom | deprotonation enthalpy (kcal/mol) |
| --- | --- | --- |
| C=CCCC(C=C)C(=O)[O-] | O | 340.1 |
| C=CCC[C-](C=C)C(=O)O | C | 350.6 |

C=CCCC(C=C)C(=O)OC:

| ion formed | atom | deprotonation enthalpy (kcal/mol) |
| --- | --- | --- |
| C=CCC[C-](C=C)C(=O)OC | C | 352.9 |

C=CCCC(C=C)C(C)=O:

| ion formed | atom | deprotonation enthalpy (kcal/mol) |
| --- | --- | --- |
| C=CCC[C-](C=C)C(C)=O | C | 350.8 |
| C=CCCC(C=C)C([CH2-])=O | C | 362.2 |

C=CCCC(C=C)CC#N:

| ion formed | atom | deprotonation enthalpy (kcal/mol) |
| --- | --- | --- |
| C=CCCC(C=C)[CH-]C#N | C | 369.4 |